**Isomers, calculated (isolated molecules, 298.15 K)**

**C6H9NO (±0.8 kJ/mol)**

| isomer | enthalpy above the lowest of these (kJ/mol) |
| --- | --- |
| C#C/C(CCC)=N\O | 0.0 |
| C#C/C(CCC)=N/O | 3.1 |

**C15H16N2O (±3 kJ/mol)**

| isomer | enthalpy above the lowest of these (kJ/mol) |
| --- | --- |
| CC(=O)NCc1cccc(-c2ccc(N)cc2)c1 | 0.0 |
| CC(=O)Nc1cccc(Cc2ccc(N)cc2)c1 | 4.9 |
| Nc1cccc(C(=O)NCCc2ccccc2)c1 | 8.3 |
| NCCNC(=O)c1cccc(-c2ccccc2)c1 | 22.3 |
| NCNC(=O)c1cccc(Cc2ccccc2)c1 | 23.8 |
| NCc1cccc(C(=O)NCc2ccccc2)c1 | 40.0 |

**C12H10ClF (±1 kJ/mol)**

| isomer | enthalpy above the lowest of these (kJ/mol) |
| --- | --- |
| Fc1ccc(/C=C/C=C/C=C\Cl)cc1 | 0.0 |
| Fc1ccc(/C=C/C=C/C=C/Cl)cc1 | 2.3 |
| Fc1ccc(/C=C/C=C\C=C/Cl)cc1 | 6.8 |
| Fc1ccc(/C=C/C=C\C=C\Cl)cc1 | 8.1 |

**C10H15NO2SSi (±1 kJ/mol)**

| isomer | enthalpy above the lowest of these (kJ/mol) |
| --- | --- |
| C[Si](C)(C)CC(=O)O/N=C\c1cccs1 | 0.0 |
| C[Si](C)(C)CC(=O)O/N=C/c1cccs1 | 1.0 |

**C7H13NO2 (±0.8 kJ/mol)**

| isomer | enthalpy above the lowest of these (kJ/mol) |
| --- | --- |
| CO/C=C/C(=O)CN(C)C | 0.0 |
| CO/C=C\C(=O)CN(C)C | 20.4 |

**C8H16O3S (±0.9 kJ/mol)**

| isomer | enthalpy above the lowest of these (kJ/mol) |
| --- | --- |
| CS(=O)(=O)[C@@H]1CCC[C@H]1CCO | 0.0 |
| CS(=O)(=O)[C@@H]1CCC[C@@H]1CCO | 13.9 |

**C10H14O2 (±2 kJ/mol)**

| isomer | enthalpy above the lowest of these (kJ/mol) |
| --- | --- |
| O[C@H]1CC[C@H](c2ccco2)CC1 | 0.0 |
| CC(C)/C=C(\O)Cc1ccco1 | 58.7 |
| CC(=O)CCC(=C=O)C1CCC1 | 123.4 |
| C=CC/C=C(\OC(C)=O)C1CC1 | 128.4 |
| CC(=O)OCC=C=CC1CCC1 | 168.7 |
| C=C/C=C(\CC=C)C(=O)COC | 186.8 |

**C13H22N4O3S (±1.3 kJ/mol)**

| isomer | enthalpy above the lowest of these (kJ/mol) |
| --- | --- |
| N#C[C@@H]1OCC[C@@H]1S(=O)(=O)N[C@@H]1NCC[C@@H]2CNCC[C@H]21 | 0.0 |
| N#C[C@@H]1OCC[C@@H]1S(=O)(=O)N[C@@H]1NCC[C@H]2CNCC[C@@H]21 | 4.4 |
| N#C[C@@H]1OCC[C@@H]1S(=O)(=O)N[C@@H]1NCC[C@H]2CNCC[C@H]21 | 8.7 |
| N#C[C@@H]1OCC[C@@H]1S(=O)(=O)N[C@@H]1NCC[C@@H]2CNCC[C@@H]21 | 15.4 |